## Bond lengths and angles of C=CCC[C@H](C=C)Oc1ccccc1 (computed, isolated molecules, atoms numbered as in the SMILES, hydrogens last)

bond,length (Å)
C1=C2,1.333
C2-C3,1.497
C3-C4,1.530
C4-C5,1.523
C5-C6,1.500
C6=C7,1.330
C5-O8,1.423
O8-C9,1.363
C9:C10,1.392
C10:C11,1.393
C11:C12,1.387
C12:C13,1.393
C13:C14,1.386
C14:C9,1.395
C1-H15,1.081
C1-H16,1.083
C2-H17,1.086
C3-H18,1.092
C3-H19,1.090
C4-H20,1.091
C4-H21,1.093
C5-H22,1.095
C6-H23,1.085
C7-H24,1.081
C7-H25,1.080
C10-H26,1.079
C11-H27,1.081
C12-H28,1.080
C13-H29,1.081
C14-H30,1.081

angle,value (degrees)
C1-C2-C3,124.1
C2-C3-C4,112.6
C3-C4-C5,112.6
C4-C5-C6,111.2
C4-C5-O8,106.5
C6-C5-O8,112.3
C5-C6-C7,124.7
C5-O8-C9,118.5
O8-C9-C10,124.5
O8-C9-C14,115.5
C10-C9-C14,120.0
C9-C10-C11,119.3
C10-C11-C12,121.0
C11-C12-C13,119.2